Bonds broken and formed, computed (gas phase, 298.15 K, bond dissociation enthalpies in kJ/mol, machine-learned potential, ±2 kJ/mol):

FC(F)CPc1cccs1 + chloromethane, CCl → methane, C + FC(F)CPc1ccc(Cl)s1: ΔH -3.1 kJ/mol
  broken: H-C in FC(F)CPc1cccs1 489.7, C-Cl in chloromethane, CCl 349.7
  formed: H-C in methane, C 438.0, C-Cl in FC(F)CPc1ccc(Cl)s1 404.5